Bond dissociation enthalpy by substituent (calculated, gas phase, 298.15 K, machine-learned potential, ±2 kJ/mol):

substituent	molecule	product	bond dissociation enthalpy (kJ/mol)
cyano	N#Cc1ccc(CO)o1	N#Cc1c[c]c(CO)o1 + [H]	505
acetamido	CC(=O)Nc1ccc(CO)o1	CC(=O)Nc1c[c]c(CO)o1 + [H]	501
trifluoromethyl	OCc1ccc(C(F)(F)F)o1	OCc1[c]cc(C(F)(F)F)o1 + [H]	505
benzyl	OCc1ccc(Cc2ccccc2)o1	OCc1[c]cc(Cc2ccccc2)o1 + [H]	501
cyclopropyl	OCc1ccc(C2CC2)o1	OCc1[c]cc(C2CC2)o1 + [H]	499
formyl	O=Cc1ccc(CO)o1	O=Cc1c[c]c(CO)o1 + [H]	504
phenyl	OCc1ccc(-c2ccccc2)o1	OCc1[c]cc(-c2ccccc2)o1 + [H]	502
tert-butyl	CC(C)(C)c1ccc(CO)o1	CC(C)(C)c1c[c]c(CO)o1 + [H]	501
amino	Nc1ccc(CO)o1	Nc1c[c]c(CO)o1 + [H]	500
carbamoyl	NC(=O)c1ccc(CO)o1	NC(=O)c1c[c]c(CO)o1 + [H]	502
methyl	Cc1ccc(CO)o1	Cc1c[c]c(CO)o1 + [H]	501
dimethylamino	CN(C)c1ccc(CO)o1	CN(C)c1c[c]c(CO)o1 + [H]	499
nitro	O=[N+]([O-])c1ccc(CO)o1	O=[N+]([O-])c1c[c]c(CO)o1 + [H]	505
ethynyl	C#Cc1ccc(CO)o1	C#Cc1c[c]c(CO)o1 + [H]	503
carboxy	O=C(O)c1ccc(CO)o1	O=C(O)c1c[c]c(CO)o1 + [H]	504
methoxy	COc1ccc(CO)o1	COc1c[c]c(CO)o1 + [H]	501
vinyl	C=Cc1ccc(CO)o1	C=Cc1c[c]c(CO)o1 + [H]	502
H	OCc1ccco1	OCc1[c]cco1 + [H]	502
chloro	OCc1ccc(Cl)o1	OCc1[c]cc(Cl)o1 + [H]	502
isopropyl	CC(C)c1ccc(CO)o1	CC(C)c1c[c]c(CO)o1 + [H]	501